**Calculated bond lengths and angles (gas phase, atoms numbered as in the SMILES, hydrogens last)**

**C=C[C@@H](C)C[C@H](C=C)C(=C)C**

bond: length (Å)
C1=C2: 1.332
C2-C3: 1.499
C3-C4: 1.528
C3-C5: 1.530
C5-C6: 1.535
C6-C7: 1.503
C7=C8: 1.332
C6-C9: 1.515
C9=C10: 1.335
C9-C11: 1.501

angle: value (degrees)
C1-C2-C3: 125.0
C2-C3-C4: 110.3
C2-C3-C5: 110.7
C4-C3-C5: 110.1
C3-C5-C6: 114.1
C5-C6-C7: 109.8
C5-C6-C9: 112.0
C7-C6-C9: 111.1
C6-C7-C8: 124.1
C6-C9-C10: 120.7
C6-C9-C11: 117.8
C10-C9-C11: 121.5

**C=CO[C@@H](/C=C/C(=O)O)CC#N**

bond: length (Å)
C1=C2: 1.331
C2-O3: 1.363
O3-C4: 1.414
C4-C5: 1.498
C5=C6: 1.331
C6-C7: 1.478
C7=O8: 1.204
C7-O9: 1.349
C4-C10: 1.533
C10-C11: 1.460
C11#N12: 1.156

angle: value (degrees)
C1-C2-O3: 127.9
C2-O3-C4: 117.2
O3-C4-C5: 113.4
O3-C4-C10: 104.6
C5-C4-C10: 111.1
C4-C5-C6: 124.1
C5-C6-C7: 119.7
C6-C7-O8: 125.9
C6-C7-O9: 111.2
O8-C7-O9: 122.9
C4-C10-C11: 111.6
C10-C11-N12: 178.3